A relaxed molecule: computed positions (Å); atoms in the order of the SMILES, hydrogens last

**C=CCNC(=S)NOc1ccccc1**

atom x y z
C1 0.189 4.609 0.294
C2 0.580 3.578 1.041
C3 1.385 2.434 0.506
N4 0.704 1.162 0.687
C5 0.822 0.418 1.787
S6 1.786 0.731 3.098
N7 0.108 -0.775 1.765
O8 -0.992 -0.791 0.884
C9 -0.841 -1.706 -0.151
C10 -1.958 -1.842 -0.967
C11 -1.903 -2.713 -2.045
C12 -0.745 -3.441 -2.305
C13 0.359 -3.288 -1.477
C14 0.325 -2.417 -0.390
H15 0.440 4.668 -0.757
H16 -0.380 5.425 0.714
H17 0.329 3.526 2.093
H18 2.338 2.358 1.027
H19 1.574 2.566 -0.558
H20 -0.040 0.917 0.052
H21 -0.199 -1.055 2.686
H22 -2.850 -1.274 -0.743
H23 -2.769 -2.825 -2.681
H24 -0.707 -4.120 -3.144
H25 1.263 -3.847 -1.671
H26 1.178 -2.296 0.258